Bond strengths (computed, isolated molecules, 298.15 K, ±2 kJ/mol)

CS(=O)(=O)c1ccc2c(N)c[nH]c2c1

bond: radicals formed, bond dissociation enthalpy (kJ/mol)
C-S: [CH3] (methyl radical) + Nc1c[nH]c2cc([S](=O)=O)ccc12, 299
C-S: C[S](=O)=O + Nc1c[nH]c2c[c]ccc12, 356
C-N: CS(=O)(=O)c1ccc2[c]c[nH]c2c1 + [NH2] (amino radical), 448
C-H: [CH2]S(=O)(=O)c1ccc2c(N)c[nH]c2c1 + [H] (hydrogen atom), 435
C-H: CS(=O)(=O)c1[c]cc2c(N)c[nH]c2c1 + [H] (hydrogen atom), 480
C-H: CS(=O)(=O)c1c[c]c2c(N)c[nH]c2c1 + [H] (hydrogen atom), 474
N-H: CS(=O)(=O)c1ccc2c([NH])c[nH]c2c1 + [H] (hydrogen atom), 354
C-H: CS(=O)(=O)c1ccc2c(N)[c][nH]c2c1 + [H] (hydrogen atom), 468
N-H: CS(=O)(=O)c1ccc2c(c1)[N]C=C2N + [H] (hydrogen atom), 341
C-H: CS(=O)(=O)c1[c]c2[nH]cc(N)c2cc1 + [H] (hydrogen atom), 483

CS(=O)(=O)c1ccc2c(O)c[nH]c2c1

C-S: [CH3] (methyl radical) + O=[S](=O)c1ccc2c(O)c[nH]c2c1, 299
C-S: C[S](=O)=O + Oc1c[nH]c2c[c]ccc12, 355
C-O: CS(=O)(=O)c1ccc2[c]c[nH]c2c1 + [OH] (hydroxyl radical), 473
C-H: [CH2]S(=O)(=O)c1ccc2c(O)c[nH]c2c1 + [H] (hydrogen atom), 435
C-H: CS(=O)(=O)c1[c]cc2c(O)c[nH]c2c1 + [H] (hydrogen atom), 480
C-H: CS(=O)(=O)c1c[c]c2c(O)c[nH]c2c1 + [H] (hydrogen atom), 473
O-H: CS(=O)(=O)c1ccc2c([O])c[nH]c2c1 + [H] (hydrogen atom), 321
C-H: CS(=O)(=O)c1ccc2c(O)[c][nH]c2c1 + [H] (hydrogen atom), 478
N-H: CS(=O)(=O)c1ccc2c(c1)[N]C=C2O + [H] (hydrogen atom), 358
C-H: CS(=O)(=O)c1[c]c2[nH]cc(O)c2cc1 + [H] (hydrogen atom), 484